Bonds broken and formed, calculated (isolated molecules, 298.15 K, bond dissociation enthalpies in kJ/mol, ±2 kJ/mol):

C=Cc1cocc1C=O + O (water) -> C=Cc1cocc1C(=O)O + [H][H] (hydrogen)
Broken: C-H in C=Cc1cocc1C=O 375.9, O-H in O (water) 496.4
Formed: C-O in C=Cc1cocc1C(=O)O 454.6, H-H in [H][H] (hydrogen) 435.4
ΔH = 872.3 - 890.0 = -17.7 kJ/mol

Cc1cc(CN)no1 + [H][H] (hydrogen) -> C (methane) + NCc1ccon1
Broken: C-C in Cc1cc(CN)no1 469.1, H-H in [H][H] (hydrogen) 435.4
Formed: C-H in C (methane) 438.0, C-H in NCc1ccon1 495.0
ΔH = 904.5 - 933.0 = -28.5 kJ/mol

O=CC1CNC1 + N (ammonia) -> NC=O (formamide) + C1CNC1
Broken: C-C in O=CC1CNC1 354.4, N-H in N (ammonia) 448.6
Formed: C-N in NC=O (formamide) 416.0, C-H in C1CNC1 423.4
ΔH = 803.0 - 839.4 = -36.4 kJ/mol

O=C(CCF)ON=CO + C (methane) -> CC(=O)ON=CO + CCF
Broken: C-C in O=C(CCF)ON=CO 388.5, C-H in C (methane) 438.0
Formed: C-C in CC(=O)ON=CO 391.9, C-H in CCF 430.6
ΔH = 826.5 - 822.5 = 4.0 kJ/mol